# Computed reaction enthalpies from bond strengths (isolated molecules, 298.15 K, bond dissociation enthalpies in kJ/mol, ±2 kJ/mol)

CC(=O)OCNCO + Br → CC(=O)OCBr + NCO: ΔH 35.0 kJ/mol
  broken: C-N in CC(=O)OCNCO 370.9, Br-H in Br 364.7
  formed: C-Br in CC(=O)OCBr 276.8, N-H in NCO 423.8

CC(=O)C1CCCCC1N + OO → NO + CC(=O)C1CCCCC1O: ΔH -99.1 kJ/mol
  broken: N-C in CC(=O)C1CCCCC1N 368.3, O-O in OO 209.5
  formed: N-O in NO 265.9, C-O in CC(=O)C1CCCCC1O 411.0